## Calculated effects of one substituent (gas phase, 298.15 K, ±0.5 kcal/mol)

### Bond dissociation enthalpy

substituent: molecule, product, bond dissociation enthalpy (kcal/mol)
- bromo: OCNc1cccc(Br)c1, OCNc1c[c]cc(Br)c1 + [H], 112.6
- ethynyl: C#Cc1cccc(NCO)c1, C#Cc1c[c]cc(NCO)c1 + [H], 112.8
- formyl: O=Cc1cccc(NCO)c1, O=Cc1c[c]cc(NCO)c1 + [H], 112.9
- aminomethyl: NCc1cccc(NCO)c1, NCc1c[c]cc(NCO)c1 + [H], 112.4
- dimethylamino: CN(C)c1cccc(NCO)c1, CN(C)c1c[c]cc(NCO)c1 + [H], 112.2

### Deprotonation enthalpy

substituent: molecule, product, deprotonation enthalpy (kcal/mol)
- aminomethyl: CC(=O)NCN(C)C(=O)CCN, CC(=O)NCN(C)C(=O)[CH-]CN, 363.9
- methylthio: CSCC(=O)N(C)CNC(C)=O, CS[CH-]C(=O)N(C)CNC(C)=O, 355.5
- cyclopropyl: CC(=O)NCN(C)C(=O)CC1CC1, CC(=O)NCN(C)C(=O)[CH-]C1CC1, 363.9
- methoxy: COCC(=O)N(C)CNC(C)=O, CO[CH-]C(=O)N(C)CNC(C)=O, 363.4
- vinyl: C=CCC(=O)N(C)CNC(C)=O, C=C[CH-]C(=O)N(C)CNC(C)=O, 351.6

### Proton affinity

substituent: molecule, product, proton affinity (kcal/mol)
- acetamido: CC(=O)CC(N)CNC(C)=O, CC(=O)CC([NH3+])CNC(C)=O, 237.2
- cyano: CC(=O)CC(N)CC#N, CC(=O)CC([NH3+])CC#N, 219.3
- acetoxy: CC(=O)CC(N)COC(C)=O, CC(=O)CC([NH3+])COC(C)=O, 231.7
- dimethylamino: CC(=O)CC(N)CN(C)C, CC(=O)CC([NH3+])CN(C)C, 234.6
- acetyl: CC(=O)CC(N)CC(C)=O, CC(=O)CC([NH3+])CC(C)=O, 233.5